Calculated positions (bohr), relaxed positions (bohr), forces (hartree/bohr, ±0.00018) and work on the way back, half of force times distance (hartree), distorted molecules. Atoms in the order of the SMILES, hydrogens last

# O=C(CO)C[C@@H](O)S

atom,x (bohr),y (bohr),z (bohr),x0 (bohr),y0 (bohr),z0 (bohr),Fx (hartree/bohr),Fy (hartree/bohr),Fz (hartree/bohr),work (hartree)
O1,-0.917,3.248,1.975,-0.898,3.262,1.870,-0.0189,-0.0371,-0.0323,0.0013
C2,-1.555,1.366,0.666,-1.370,1.358,0.689,0.1054,0.0716,-0.0022,0.0094
C3,-3.441,-0.241,1.598,-3.439,-0.392,1.549,-0.0159,-0.1220,-0.0695,0.0109
O4,-4.592,0.344,3.675,-4.629,0.494,3.729,-0.0182,0.0632,0.0809,0.0073
C5,0.340,0.614,-1.845,0.120,0.633,-1.641,-0.1173,-0.0017,0.0536,0.0184
C6,2.830,0.067,-0.937,2.822,0.053,-0.877,0.0201,-0.0055,0.0589,0.0017
O7,2.757,-1.936,1.011,2.682,-1.998,0.815,-0.0747,0.0352,-0.0398,0.0056
S8,4.806,-0.515,-3.454,4.885,-0.564,-3.546,0.0392,-0.0031,-0.0226,0.0027
H9,-4.906,-0.614,0.072,-4.797,-0.597,-0.001,0.0166,0.0022,0.0062,0.0007
H10,-2.471,-2.282,1.842,-2.576,-2.249,1.860,-0.0117,0.0383,-0.0114,0.0011
H11,-3.781,1.960,4.233,-3.762,2.041,4.168,-0.0136,-0.0222,-0.0019,-0.0010
H12,-0.756,-1.005,-2.556,-0.700,-1.019,-2.560,0.0150,0.0022,-0.0104,0.0004
H13,0.076,2.280,-2.957,0.102,2.220,-2.951,0.0097,0.0049,-0.0130,-0.0001
H14,3.545,1.762,0.040,3.644,1.719,0.028,0.0019,-0.0026,-0.0072,0.0002
H15,4.374,-2.368,1.334,4.369,-2.451,1.310,0.0688,-0.0177,0.0128,0.0004
H16,3.648,-2.555,-4.320,3.543,-2.514,-4.436,-0.0063,-0.0059,-0.0023,0.0003

Sum of the work: 0.0594 hartree. Energy above the relaxed shape: 0.0611 hartree

# C[C@@H](CO)P(C)C

atom,x (bohr),y (bohr),z (bohr),x0 (bohr),y0 (bohr),z0 (bohr),Fx (hartree/bohr),Fy (hartree/bohr),Fz (hartree/bohr),work (hartree)
C1,3.425,-0.588,1.622,3.249,-0.526,1.749,-0.0830,0.0429,0.1105,0.0157
C2,0.626,0.582,1.381,0.731,0.695,1.057,0.2696,0.0159,-0.3432,0.0707
C3,1.300,3.614,0.666,1.046,3.535,0.636,-0.2524,-0.1112,0.1209,0.0346
O4,2.535,3.932,-1.158,2.811,4.113,-1.294,0.1878,0.0371,-0.2844,0.0486
P5,-0.935,-0.623,-2.067,-0.636,-0.742,-1.836,0.0399,0.0730,0.0441,0.0067
C6,-4.159,0.071,-1.421,-3.960,0.175,-1.441,0.0186,0.0716,0.0519,0.0051
C7,-0.927,-3.649,-1.255,-0.878,-4.058,-0.858,0.0593,-0.1349,0.1358,0.0560
H8,3.849,0.643,3.659,4.097,0.458,3.350,0.0104,-0.0369,-0.0594,0.0139
H9,4.620,-0.211,0.053,4.576,-0.418,0.180,0.0077,-0.0043,-0.0066,-0.0001
H10,2.815,-2.410,2.350,3.014,-2.502,2.271,0.0303,-0.0143,-0.0106,0.0041
H11,-0.436,0.783,2.551,-0.619,0.430,2.605,-0.2246,0.0145,0.2586,0.0250
H12,-0.802,4.319,0.442,-0.787,4.406,0.231,0.0196,0.0005,0.0053,-0.0004
H13,1.771,4.372,2.347,1.784,4.410,2.349,0.0390,0.0328,0.0537,0.0009
H14,2.353,3.171,-3.197,2.328,3.175,-2.775,-0.0131,0.0219,0.1071,0.0228
H15,-5.139,-0.864,-2.878,-5.097,-0.791,-2.861,-0.0296,-0.0057,-0.0081,-0.0009
H16,-4.668,-0.115,0.758,-4.671,-0.318,0.432,0.0028,-0.0068,-0.0525,0.0092
H17,-3.904,2.251,-1.753,-4.183,2.200,-1.734,-0.0264,-0.0354,0.0019,0.0046
H18,1.115,-4.700,-0.693,0.967,-4.962,-0.911,-0.0479,0.0317,-0.0340,0.0031
H19,-1.665,-4.370,1.166,-1.670,-4.239,1.039,0.0079,0.0322,-0.0641,0.0062
H20,-2.025,-4.901,-2.288,-2.103,-5.045,-2.186,-0.0159,-0.0246,-0.0268,0.0010

Sum of the work: 0.3267 hartree. Energy above the relaxed shape: 0.3242 hartree

# CO/C(CC(C)(C)C)=N/CNC(C)=O

atom,x (bohr),y (bohr),z (bohr),x0 (bohr),y0 (bohr),z0 (bohr),Fx (hartree/bohr),Fy (hartree/bohr),Fz (hartree/bohr),work (hartree)
C1,4.986,3.360,-1.920,4.971,3.348,-1.913,-0.0160,-0.0089,0.0184,0.0002
O2,2.325,3.377,-1.548,2.305,3.364,-1.544,-0.0090,-0.0046,0.0079,0.0001
C3,1.285,1.207,-0.593,1.281,1.195,-0.675,0.0113,0.0208,-0.0271,0.0010
C4,-1.468,1.536,-0.368,-1.521,1.498,-0.331,-0.0355,-0.0050,0.0067,0.0012
C5,-2.370,2.516,2.280,-2.345,2.563,2.257,0.0044,0.0223,-0.0213,0.0008
C6,-1.178,5.102,2.747,-1.098,5.113,2.775,0.0404,0.0026,-0.0017,0.0016
C7,-5.221,2.918,2.191,-5.209,2.912,2.160,0.0025,-0.0151,-0.0258,0.0005
C8,-1.660,0.758,4.400,-1.692,0.735,4.390,-0.0064,-0.0130,0.0096,0.0002
N9,2.701,-0.685,-0.328,2.706,-0.699,-0.282,0.0081,-0.0197,0.0134,0.0005
C10,1.668,-3.075,0.569,1.628,-3.070,0.560,-0.0461,0.0090,-0.0232,0.0010
N11,1.933,-5.019,-1.364,2.003,-5.012,-1.324,0.0396,0.0081,0.0277,0.0020
C12,0.250,-5.222,-3.270,0.312,-5.288,-3.252,0.0464,-0.0372,-0.0128,0.0026
C13,1.153,-7.126,-5.302,1.089,-7.125,-5.287,-0.0360,0.0030,0.0213,0.0013
O14,-1.724,-4.163,-3.241,-1.720,-4.202,-3.272,-0.0444,0.0204,-0.0070,-0.0004
H15,5.387,5.195,-2.578,5.437,5.224,-2.594,0.0086,0.0200,-0.0085,0.0006
H16,5.453,1.936,-3.252,5.503,1.919,-3.291,0.0085,-0.0116,-0.0123,0.0006
H17,5.915,2.972,-0.137,5.945,2.949,-0.147,0.0048,-0.0004,0.0013,0.0001
H18,-2.428,-0.285,-0.740,-2.448,-0.307,-0.677,0.0062,0.0074,0.0010,-0.0001
H19,-2.142,2.853,-1.877,-2.157,2.799,-1.798,0.0088,-0.0082,0.0142,0.0007
H20,-1.839,5.955,4.462,-1.847,5.918,4.520,-0.0072,0.0016,0.0126,0.0004
H21,-1.504,6.493,1.251,-1.457,6.441,1.240,-0.0016,-0.0070,-0.0018,0.0002
H22,0.965,4.955,2.968,0.944,4.928,2.978,-0.0270,0.0007,-0.0040,0.0003
H23,-5.753,4.236,0.678,-5.736,4.267,0.700,0.0035,0.0008,0.0062,0.0001
H24,-6.147,1.138,1.685,-6.153,1.127,1.745,-0.0018,0.0006,0.0056,0.0002
H25,-5.900,3.587,3.965,-5.913,3.606,3.968,-0.0072,0.0050,0.0131,0.0001
H26,0.384,0.380,4.454,0.337,0.384,4.488,-0.0064,0.0049,0.0036,0.0002
H27,-2.613,-1.088,4.180,-2.656,-1.069,4.148,0.0029,0.0071,0.0013,0.0000
H28,-2.340,1.587,6.202,-2.281,1.529,6.199,0.0089,-0.0059,-0.0077,0.0004
H29,-0.427,-2.985,0.990,-0.391,-2.999,0.937,0.0239,-0.0004,-0.0035,0.0005
H30,2.603,-3.648,2.237,2.600,-3.648,2.278,0.0133,-0.0064,0.0157,0.0003
H31,3.786,-5.553,-1.606,3.776,-5.620,-1.612,-0.0206,0.0002,-0.0053,0.0001
H32,3.066,-6.837,-5.787,3.074,-6.920,-5.784,0.0210,-0.0007,-0.0036,0.0001
H33,-0.040,-6.881,-6.904,-0.080,-6.810,-6.941,-0.0059,0.0041,-0.0146,0.0005
H34,0.758,-9.048,-4.622,0.788,-9.049,-4.617,0.0082,0.0056,0.0008,0.0001

Sum of the work: 0.0179 hartree. Energy above the relaxed shape: 0.0180 hartree